# Bonds broken and formed, computed (gas phase, 298.15 K, bond dissociation enthalpies in kcal/mol, from a machine-learned potential, ±0.5 kcal/mol)

O=CC1C=CC1 + F -> O=CF + C1=CCC1; broken C-C in O=CC1C=CC1 74.7, F-H in F 136.3; formed C-F in O=CF 120.5, C-H in C1=CCC1 90.8; ΔH 211.0 - 211.3 = -0.3 kcal/mol

OCCC1C=C(Br)C1 + C -> CC1=CC(CCO)C1 + Br; broken C-Br in OCCC1C=C(Br)C1 83.8, C-H in C 104.7; formed C-C in CC1=CC(CCO)C1 104.0, Br-H in Br 87.2; ΔH 188.5 - 191.2 = -2.7 kcal/mol